Computed reaction enthalpies from bond strengths (gas phase, 298.15 K, bond dissociation enthalpies in kJ/mol, ±2 kJ/mol):

COc1ccc(CC(C)=O)cc1 + hydrogen chloride (Cl) → COc1ccc(CC(C)=O)c(Cl)c1 + hydrogen ([H][H]): ΔH 60.2 kJ/mol
  broken: C-H in COc1ccc(CC(C)=O)cc1 470.9, Cl-H in hydrogen chloride (Cl) 431.1
  formed: C-Cl in COc1ccc(CC(C)=O)c(Cl)c1 406.4, H-H in hydrogen ([H][H]) 435.4

COc1ccc(NC(C)=O)cc1 + methane (C) → ethane (CC) + CC(=O)Nc1ccc(O)cc1: ΔH -32.7 kJ/mol
  broken: C-O in COc1ccc(NC(C)=O)cc1 256.7, C-H in methane (C) 438.0
  formed: C-C in ethane (CC) 376.5, O-H in CC(=O)Nc1ccc(O)cc1 350.9

COc1ccc(SC)cc1 + water (O) → COc1ccc(O)cc1 + methanethiol (CS): ΔH 34.7 kJ/mol
  broken: C-S in COc1ccc(SC)cc1 362.1, O-H in water (O) 496.4
  formed: C-O in COc1ccc(O)cc1 463.5, S-H in methanethiol (CS) 360.3